**Deprotonation enthalpies (computed, isolated molecules, 298.15 K, ±0.02 eV)**

**CCCCOC(C)=O**

{"ion_formed": "[CH2-]C(=O)OCCCC", "atom": "C", "deprotonation_enthalpy_ev": 16.124}

**C=Cc1ccc([N+](=O)[O-])[nH]1**

{"ion_formed": "C=Cc1ccc([N+](=O)[O-])[n-]1", "atom": "N", "deprotonation_enthalpy_ev": 14.429}

**N#CC(O)Cc1ccc(C(F)(F)F)cc1**

{"ion_formed": "N#CC([O-])Cc1ccc(C(F)(F)F)cc1", "atom": "O", "deprotonation_enthalpy_ev": 15.001}
{"ion_formed": "N#C[C-](O)Cc1ccc(C(F)(F)F)cc1", "atom": "C", "deprotonation_enthalpy_ev": 15.841}

**CC(=O)C(C)CC(F)(F)F**

{"ion_formed": "[CH2-]C(=O)C(C)CC(F)(F)F", "atom": "C", "deprotonation_enthalpy_ev": 15.564}
{"ion_formed": "CC(=O)[C-](C)CC(F)(F)F", "atom": "C", "deprotonation_enthalpy_ev": 15.573}

**CC(=O)Oc1c[nH]c(C(N)=O)n1**

{"ion_formed": "CC(=O)Oc1c[n-]c(C(N)=O)n1", "atom": "N", "deprotonation_enthalpy_ev": 14.575}
{"ion_formed": "CC(=O)Oc1c[nH]c(C([NH-])=O)n1", "atom": "N", "deprotonation_enthalpy_ev": 15.276}
{"ion_formed": "[CH2-]C(=O)Oc1c[nH]c(C(N)=O)n1", "atom": "C", "deprotonation_enthalpy_ev": 15.616}

**CCc1cc(C(C)(C)C)[nH]n1**

{"ion_formed": "CCc1cc(C(C)(C)C)[n-]n1", "atom": "N", "deprotonation_enthalpy_ev": 15.302}